**Conformers, computed (isolated molecules, atoms numbered as in the SMILES, hydrogens last, machine-learned potential, ±0.4 kJ/mol)**

C=CCNS(=O)(=O)c1cccc(C(C)=O)c1:

conformer: shape | energy above the lowest (kJ/mol)
1: C1-C2-C3-N4 -120°; C2-C3-N4-S5 -167°; C3-N4-S5-O6 -177°; N4-S5-C8-C9 90°; C11-C12-C13-C14 178° | 0.00
2: C1-C2-C3-N4 -10°; C2-C3-N4-S5 165°; C3-N4-S5-O6 -52°; N4-S5-C8-C9 -92°; C11-C12-C13-C14 -178° | 2.10
3: C1-C2-C3-N4 120°; C2-C3-N4-S5 165°; C3-N4-S5-O6 -50°; N4-S5-C8-C9 93°; C11-C12-C13-C14 3° | 2.44
4: C1-C2-C3-N4 121°; C2-C3-N4-S5 171°; C3-N4-S5-O6 163°; N4-S5-C8-C9 -69°; C11-C12-C13-C14 -179° | 3.44
5: C1-C2-C3-N4 121°; C2-C3-N4-S5 174°; C3-N4-S5-O6 164°; N4-S5-C8-C9 109°; C11-C12-C13-C14 178° | 3.46

C=CCNS(=O)(=O)c1cccc(C(N)=O)c1:

1: C1-C2-C3-N4 -10°; C2-C3-N4-S5 165°; C3-N4-S5-O6 177°; N4-S5-C8-C9 84°; C11-C12-C13-N14 162° | 0.00
2: C1-C2-C3-N4 10°; C2-C3-N4-S5 -166°; C3-N4-S5-O6 51°; N4-S5-C8-C9 90°; C11-C12-C13-N14 161° | 0.20
3: C1-C2-C3-N4 -120°; C2-C3-N4-S5 -168°; C3-N4-S5-O6 52°; N4-S5-C8-C9 102°; C11-C12-C13-N14 24° | 1.53
4: C1-C2-C3-N4 -7°; C2-C3-N4-S5 170°; C3-N4-S5-O6 31°; N4-S5-C8-C9 -70°; C11-C12-C13-N14 -163° | 3.44
5: C1-C2-C3-N4 9°; C2-C3-N4-S5 -166°; C3-N4-S5-O6 -175°; N4-S5-C8-C9 103°; C11-C12-C13-N14 25° | 3.58

C=CCNS(=O)(=O)c1cccc(Cl)c1:

1: C1-C2-C3-N4 -121°; C2-C3-N4-S5 -168°; C3-N4-S5-O6 51°; N4-S5-C8-C9 93° | 0.00
2: C1-C2-C3-N4 -10°; C2-C3-N4-S5 165°; C3-N4-S5-O6 177°; N4-S5-C8-C9 87° | 1.79
3: C1-C2-C3-N4 124°; C2-C3-N4-S5 -77°; C3-N4-S5-O6 -20°; N4-S5-C8-C9 76° | 3.76
4: C1-C2-C3-N4 121°; C2-C3-N4-S5 173°; C3-N4-S5-O6 29°; N4-S5-C8-C9 -74° | 4.08
5: C1-C2-C3-N4 8°; C2-C3-N4-S5 -169°; C3-N4-S5-O6 -30°; N4-S5-C8-C9 75° | 5.52

C=CCNS(=O)(=O)c1cccc(NC(C)=O)c1:

1: C1-C2-C3-N4 -121°; C2-C3-N4-S5 -168°; C3-N4-S5-O6 -178°; N4-S5-C8-C9 88°; C11-C12-N13-C14 0° | 0.00
2: C1-C2-C3-N4 9°; C2-C3-N4-S5 -166°; C3-N4-S5-O6 51°; N4-S5-C8-C9 88°; C11-C12-N13-C14 -5° | 1.94
3: C1-C2-C3-N4 9°; C2-C3-N4-S5 -165°; C3-N4-S5-O6 -174°; N4-S5-C8-C9 110°; C11-C12-N13-C14 -159° | 3.64
4: C1-C2-C3-N4 121°; C2-C3-N4-S5 171°; C3-N4-S5-O6 164°; N4-S5-C8-C9 -66°; C11-C12-N13-C14 2° | 3.83
5: C1-C2-C3-N4 122°; C2-C3-N4-S5 168°; C3-N4-S5-O6 165°; N4-S5-C8-C9 128°; C11-C12-N13-C14 -164° | 7.13